# Geometry (computed, isolated molecules, Å, at the energy minimum)

## N#CC/N=C/C=C\C=O, C6H6N2O

Rotational constants (GHz): 4.504, 0.637, 0.596

15
C6H6N2O
C 0.8735 -0.8990 -2.0760
C -1.2704 0.6788 1.9362
H 0.5888 -1.8701 -2.4816
H -2.1723 1.1009 2.3606
C 1.2577 -0.0386 -3.2006
N 1.5800 0.6351 -4.0821
C -1.2433 0.4195 0.6160
H -2.1186 0.6331 0.0158
C -0.1706 0.4524 2.8978
O 0.8891 -0.0787 2.6433
N -0.2752 -0.3366 -1.3838
H 0.8094 -0.3410 0.3959
H -0.3753 0.8098 3.9198
H 1.7450 -1.0364 -1.4286
C -0.1179 -0.1292 -0.1327

## N#CC/N=C\C=C/C=O, C6H6N2O

Rotational constants (GHz): 4.147, 0.705, 0.632

15
C6H6N2O
H -0.1450 0.5122 -1.1600
H 1.4723 -0.9809 -2.0804
C 1.8719 -2.1755 -0.3293
N -1.1060 0.4290 1.4110
H -2.6517 1.7893 1.1565
C 0.2706 -0.2487 -0.5130
C 1.1857 -1.0832 -1.0417
H -2.2296 0.9403 -0.3254
H 0.2825 -0.9951 1.5454
C -0.9694 2.5265 0.1802
O 2.6783 -2.8879 -0.8860
C -0.1919 -0.2872 0.8753
C -1.8195 1.3989 0.5769
N -0.2796 3.3967 -0.1411
H 1.6315 -2.3345 0.7316

## N#CC/N=C\C=C\C=O, C6H6N2O

Rotational constants (GHz): 3.241, 0.753, 0.639

15
C6H6N2O
H -1.3442 -2.3587 1.0752
C -0.4641 0.0157 0.3302
H 2.3400 0.1900 0.1221
H -0.7860 2.1449 0.0985
H 2.9977 1.2372 -1.1292
C -0.0511 1.3609 -0.0666
N 1.3975 -1.0279 -2.6174
H 0.1908 -0.8267 0.1434
C -2.0596 -1.5550 1.3210
O -3.1022 -1.7934 1.8857
N 1.0590 1.7353 -0.5763
C -1.6515 -0.2004 0.9167
C 1.7233 -0.2538 -1.8231
C 2.0976 0.7267 -0.7979
H -2.3472 0.6052 1.1177